Computed electron affinities of radicals (isolated molecules, 298.15 K, from a machine-learned potential, ±0.5 kcal/mol)

radical: anion | electron affinity (kcal/mol)
CN(C)c1ccc(C([NH])=O)o1: CN(C)c1ccc(C([NH-])=O)o1 | 64.9
CN(C)c1ccc(C[NH])o1: CN(C)c1ccc(C[NH-])o1 | 21.0
CN(C)c1ccc([NH])o1: CN(C)c1ccc([NH-])o1 | 20.9
[CH2]S(=O)(=O)c1ccc(N(C)C)o1: [CH2-]S(=O)(=O)c1ccc(N(C)C)o1 | 52.6